Electron affinities of radicals, calculated (gas phase, 298.15 K, machine-learned potential, ±0.5 kcal/mol):

radical             anion                electron affinity (kcal/mol)
O=C[CH]C(CF)CC(F)F  O=C[CH-]C(CF)CC(F)F  57.1